Calculated isomers (gas phase, 298.15 K)

**C8H9FS (±0.8 kJ/mol)**

isomer: enthalpy above the lowest of these (kJ/mol)
C=C[C@@H](C#CC)S/C=C\F: 1
C=C[C@@H](C#CC)S/C=C/F: 0

**C7H10N6 (±2 kJ/mol)**

c1n[nH]cc1CCCc1nn[nH]n1: 75
NCCNc1nccc2n[nH]nc12: 0

**C7H11NO3 (±0.9 kJ/mol)**

C=CC[C@@H](N[C@H]1CO1)C(=O)O: 6
C=CC[C@@H](N[C@@H]1CO1)C(=O)O: 0

**C6H15NSi (±0.8 kJ/mol)**

C/C(N)=C\[Si](C)(C)C: 1
C/C(N)=C/[Si](C)(C)C: 0

**C15H26O (±1.1 kJ/mol)**

C1CC[C@@H]2CCCC[C@@H]3CCCO[C@]23CC1: 9
C1CC[C@@H]2CCCC[C@@H]3CCCO[C@@]23CC1: 3
C1CC[C@@H]2CCCC[C@H]3CCCO[C@@]23CC1: 3
C1CC[C@@H]2CCCC[C@H]3CCCO[C@]23CC1: 0

**C10H17NO2S2Si (±1.1 kJ/mol)**

C#C[C@@H]1CS[C@H]([N+](=O)[O-])SC[C@H]1[Si](C)(C)C: 12
C#C[C@@H]1CS[C@@H]([N+](=O)[O-])SC[C@H]1[Si](C)(C)C: 4
C#C[C@@H]1CS[C@@H]([N+](=O)[O-])SC[C@@H]1[Si](C)(C)C: 1
C#C[C@@H]1CS[C@H]([N+](=O)[O-])SC[C@@H]1[Si](C)(C)C: 0

**C9H18S (±0.8 kJ/mol)**

CC(C)[C@@H]1CCC[C@@H](S)C1: 5
CC(C)[C@@H]1CCC[C@H](S)C1: 0

**C5H11BO3 (±0.8 kJ/mol)**

COC/C=C/CB(O)O: 12
COC/C=C\CB(O)O: 0